# Heats of reaction (computed, gas phase, 298.15 K, from a machine-learned potential, ±0.5 kcal/mol)

| reaction | type | ΔH (kcal/mol) | Gibbs energy of reaction (kcal/mol) |
| --- | --- | --- | --- |
| C=CCCC(C)O + C → C=CCCC + CCO | exchange of groups with methane | 7.0 | 4.4 |
| C=CCCC(C)O + [H][H] → CCCCC(C)O | hydrogenation of the C=C bond | -29.7 | -21.6 |